Calculated geometry (isolated molecules, Å, at the energy minimum)

51
C18H32O
H 1.49 -2.10 -2.04
C 0.03 1.05 2.83
H 1.11 0.96 2.65
C 2.43 -1.32 1.71
H -1.71 1.76 1.83
H 2.48 -2.47 -0.65
H 1.01 2.70 -2.05
H 0.35 -3.20 0.56
C 1.39 0.57 -1.96
H -1.32 -1.88 1.69
H -3.90 0.25 -0.89
C -2.88 0.59 -1.03
C -0.37 -1.39 1.92
H 1.52 -3.73 -1.40
H -2.86 1.65 -0.75
H -0.59 -2.53 -0.73
C -1.96 -0.23 -0.13
H 2.15 -1.12 2.75
H 2.09 -0.08 -1.46
C 1.19 2.12 0.01
H -3.10 1.03 -3.14
H 2.64 2.28 -1.58
H -0.67 0.75 -3.67
C 1.60 1.99 -1.45
H -2.56 -0.60 -2.79
C -0.45 0.09 -0.23
H -0.08 1.59 3.77
H -2.12 -1.28 -0.38
H -0.88 2.15 -0.33
H 3.46 -0.99 1.56
H -1.68 -0.17 3.14
H 2.38 -2.40 1.54
C 0.35 -2.41 -0.19
H 1.93 1.63 0.64
H 0.24 -2.19 2.36
C 0.30 -1.05 0.58
C -0.63 1.86 1.72
C -1.01 0.88 -2.64
H 1.18 3.18 0.29
H -2.29 -0.11 0.91
C -0.60 -0.33 3.01
C -0.05 0.08 -1.74
H -0.25 -0.75 3.96
H -0.13 -0.95 -2.09
H -0.41 2.92 1.88
H 1.61 0.52 -3.04
C -0.21 1.55 0.29
C 1.52 -2.68 -1.13
H -0.94 1.95 -2.43
O 1.64 -0.59 0.80
C -2.45 0.44 -2.48

Structure: CC[C@]1(OC)CCCC[C@H]2CCC[C@@H]3CCCC[C@]231

27
C9H15ClO2
H -0.72 -1.85 -1.21
C -1.97 -0.58 -2.37
H 2.81 -1.00 0.73
C 2.05 -1.33 1.43
C -1.82 0.05 -3.53
H 0.26 2.13 1.01
H -1.23 0.91 2.58
H -1.48 0.93 -0.25
C -0.84 -0.78 -1.40
O 0.74 -1.20 0.91
H -1.65 -0.61 0.63
H 0.06 1.71 3.48
C 0.40 0.10 0.42
H 1.67 1.31 1.65
C 1.11 0.39 -0.91
H 2.14 0.02 -0.92
H -0.88 0.45 -3.87
Cl -3.14 0.28 -4.62
H 0.13 -0.03 3.18
H 2.19 -2.39 1.63
H 1.13 1.46 -1.10
C 0.60 1.19 1.45
H 2.17 -0.78 2.37
O 0.38 -0.27 -1.93
H -2.93 -0.99 -2.08
C -0.15 0.93 2.75
C -1.04 -0.05 -0.07

Structure: CC[C@]1(OC)CO[C@H](/C=C/Cl)C1

27
C9H15ClO2
H -2.42 1.20 -2.25
O -0.00 1.01 -1.38
C -1.97 1.21 -0.14
H 1.96 0.42 -0.97
H 1.10 1.29 0.80
C -0.64 0.49 -0.22
H -1.77 2.28 -0.08
H -0.34 1.20 1.83
C -0.79 -1.04 -0.26
C 2.95 -1.56 1.23
C 0.23 0.69 1.05
Cl 4.60 -1.66 1.72
H 1.07 -0.64 -2.07
H -1.68 -1.33 0.31
O 0.38 -1.56 0.35
C -2.89 0.92 -1.32
H 2.72 -2.12 0.34
H -0.86 -1.44 -1.26
H 2.34 -0.32 2.80
C 0.63 -0.73 1.48
H -3.83 1.47 -1.22
C 1.21 0.40 -1.77
H -0.02 -1.06 2.30
C 2.05 -0.86 1.91
H 1.58 0.97 -2.61
H -2.46 0.92 0.80
H -3.14 -0.14 -1.37

Structure: CC[C@]1(OC)CO[C@@H](/C=C/Cl)C1

39
C11H23N3O2
C 0.41 -2.32 2.35
H 3.41 0.51 -0.70
H -2.41 3.80 -1.17
H 2.55 -1.38 -2.19
H 0.17 2.56 1.57
H 1.27 -2.98 2.44
H -0.50 -2.92 2.36
N 0.00 0.50 1.89
C -0.30 -0.56 0.91
N -1.91 3.28 -0.48
H -1.96 -1.18 2.10
O 0.57 -1.64 1.11
H 2.28 1.47 0.24
H 2.58 -0.23 0.67
H 2.32 0.91 -2.83
H 0.56 0.76 -3.01
C 1.36 1.00 -2.31
H 1.23 2.04 -2.00
H -0.75 -0.28 -1.21
H 1.01 0.55 1.94
C -0.48 1.72 1.29
H -1.50 1.95 1.62
C -1.40 2.09 -0.98
N -0.48 1.48 -0.16
H -1.32 3.83 0.12
C 1.61 -1.36 -1.64
C -0.06 0.11 -0.47
C 1.35 0.05 -1.11
H 0.82 -1.67 -2.33
H -3.21 -2.41 0.36
O -1.77 1.64 -2.05
H -2.38 -0.09 0.80
H -1.55 -3.00 0.35
C 2.47 0.47 -0.16
H 0.40 -1.62 3.18
H -2.10 -1.88 -0.89
C -2.18 -2.13 0.16
H 1.67 -2.09 -0.83
C -1.77 -0.96 1.05

Structure: CC[C@]1(OC)NCN(C(N)=O)[C@H]1C(C)(C)C